Computed conformers (isolated molecules, atoms numbered as in the SMILES, hydrogens last, ±0.4 kJ/mol)

**[SiH3]C(=S)Cc1ccc(Cl)cc1**

conformer,shape,relative energy (kJ/mol)
1,Si1-C2-C4-C5 -58°; C2-C4-C5-C6 -70°,0.0
2,Si1-C2-C4-C5 72°; C2-C4-C5-C6 66°,2.5

**[SiH3]CC(=S)Cc1ccccc1**

conformer,shape,relative energy (kJ/mol)
1,Si1-C2-C3-S4 -84°; C2-C3-C5-C6 -62°; C3-C5-C6-C7 111°,0.0
2,Si1-C2-C3-S4 -80°; C2-C3-C5-C6 -63°; C3-C5-C6-C7 -72°,0.1
3,Si1-C2-C3-S4 -89°; C2-C3-C5-C6 71°; C3-C5-C6-C7 -109°,0.4
4,Si1-C2-C3-S4 90°; C2-C3-C5-C6 -66°; C3-C5-C6-C7 111°,0.5
5,Si1-C2-C3-S4 -98°; C2-C3-C5-C6 56°; C3-C5-C6-C7 69°,1.6

**[SiH3]CC(=S)c1ccccc1**

conformer,shape,relative energy (kJ/mol)
1,Si1-C2-C3-S4 84°; C2-C3-C5-C6 -164°,0.0
2,Si1-C2-C3-S4 93°; C2-C3-C5-C6 -23°,1.2
3,Si1-C2-C3-S4 -90°; C2-C3-C5-C6 -153°,1.3
4,Si1-C2-C3-S4 -87°; C2-C3-C5-C6 -148°,1.4

**C#CCCC=[N+]=[N-]**

conformer,shape,relative energy (kJ/mol)
1,C2-C3-C4-C5 -61°; C3-C4-C5-N6 -110°,0.0
2,C2-C3-C4-C5 63°; C3-C4-C5-N6 -96°,0.0
3,C2-C3-C4-C5 -178°; C3-C4-C5-N6 -96°,0.5
4,C2-C3-C4-C5 180°; C3-C4-C5-N6 0°,4.0

**C=CC(C)=[N+]=[N-]**

conformer,shape,relative energy (kJ/mol)
1,C1-C2-C3-C4 0°,0.0
2,C1-C2-C3-C4 -180°,6.8

**C=CCC(C)=[N+]=[N-]**

conformer,shape,relative energy (kJ/mol)
1,C1-C2-C3-C4 -115°; C2-C3-C4-C5 66°,0.0
2,C1-C2-C3-C4 -12°; C2-C3-C4-C5 -76°,1.0
3,C1-C2-C3-C4 -121°; C2-C3-C4-C5 -77°,3.7